Tautomeric equilibria, computed (isolated molecules, 298.15 K, machine-learned potential, ±0.3 kcal/mol)

tautomer A: tautomer B | ΔH (A to B) (kcal/mol) | ΔG (A to B) (kcal/mol) | B at equilibrium (%)
O=C1CCCC1CF: OC1=C(CF)CCC1 | 9.9 | 9.7 | <1
O=C1CCCC1CF: OC1=CCCC1CF | 11.6 | 11.5 | <1
O=C1CCCC1Cl: OC1=C(Cl)CCC1 | 7.3 | 7.3 | <1
O=C1CCCC1Cl: OC1=CCCC1Cl | 8.1 | 8.3 | <1
O=C1CCCC1F: OC1=CCCC1F | 6.7 | 6.9 | <1
O=C1CCCC1F: OC1=C(F)CCC1 | 9.3 | 9.3 | <1
O=C1CCCC1O: OC1=CCCC1O | 11.1 | 11.1 | <1
O=C1CCCC1O: OC1=C(O)CCC1 | 10.4 | 9.9 | <1
O=C1CCCC1S: OC1CCC=C1S | 11.7 | 11.7 | <1
O=C1CCCC1S: OC1=CCCC1S | 9.5 | 9.8 | <1
O=C1CCCC1S: OC1CCCC1=S | 10.5 | 10.8 | <1
O=C1CCCC1S: OC1=C(S)CCC1 | 6.7 | 6.7 | <1
O=C1CCCC1[SiH3]: OC1=CCCC1[SiH3] | 12.9 | 13.0 | <1
O=C1CCCC1[SiH3]: OC1=C([SiH3])CCC1 | 8.3 | 8.5 | <1